# Bond strengths (calculated, isolated molecules, 298.15 K, some bonds left out, from a machine-learned potential, ±0.5 kcal/mol)

## CN(C)c1cnc(-c2ccccc2)nc1

| bond | radicals formed | bond dissociation enthalpy (kcal/mol) |
| --- | --- | --- |
| C-C | CN(C)c1cn[c]nc1 + [c]1ccccc1 | 118.4 |
| C-H | CN(C)c1cnc(-c2[c]cccc2)nc1 + [H] | 113.7 |
| C-H | CN(C)c1cnc(-c2cc[c]cc2)nc1 + [H] | 112.7 |
| C-H | CN(C)c1cnc(-c2c[c]ccc2)nc1 + [H] | 112.4 |
| C-H | CN(C)c1[c]nc(-c2ccccc2)nc1 + [H] | 103.4 |
| C-N | C[N]C + [c]1cnc(-c2ccccc2)nc1 | 96.4 |
| C-H | [CH2]N(C)c1cnc(-c2ccccc2)nc1 + [H] | 90.5 |
| C-N | [CH3] + C[N]c1cnc(-c2ccccc2)nc1 | 69.5 |

## CC(=O)NCOC(=O)C(C)O

| bond | radicals formed | bond dissociation enthalpy (kcal/mol) |
| --- | --- | --- |
| N-H | CC(=O)[N]COC(=O)C(C)O + [H] | 110.7 |
| O-H | CC(=O)NCOC(=O)C(C)[O] + [H] | 110.3 |
| C-H | [CH2]C(O)C(=O)OCNC(C)=O + [H] | 102.9 |
| C-O | CC(=O)NC[O] + CC(O)[C]=O | 102.1 |
| C-N | CC([NH])=O + [CH2]OC(=O)C(C)O | 99.4 |
| C-H | CC(=O)N[CH]OC(=O)C(C)O + [H] | 98.9 |
| C-N | C[C]=O + CC(O)C(=O)OC[NH] | 98.4 |
| C-H | [CH2]C(=O)NCOC(=O)C(C)O + [H] | 98.4 |
| C-C | CC(=O)NCO[C]=O + C[CH]O | 90.8 |
| C-C | [CH3] + CC(O)C(=O)OCN[C]=O | 89.6 |
| C-O | C[CH]C(=O)OCNC(C)=O + [OH] | 89.1 |
| C-O | [CH2]NC(C)=O + CC(O)C([O])=O | 88.9 |
| C-H | C[C](O)C(=O)OCNC(C)=O + [H] | 81.6 |
| C-C | CC(=O)NCOC(=O)[CH]O + [CH3] | 76.2 |

## [SiH3]CN=CC1CCC1

| bond | radicals formed | bond dissociation enthalpy (kcal/mol) |
| --- | --- | --- |
| C-H | [SiH3]CN=CC1[CH]CC1 + [H] | 100.6 |
| C-H | [SiH3]CN=CC1C[CH]C1 + [H] | 100.2 |
| C-H | [SiH3]CN=[C]C1CCC1 + [H] | 96.6 |
| Si-H | [SiH2]CN=CC1CCC1 + [H] | 92.4 |
| C-C | [CH]=NC[SiH3] + [CH]1CCC1 | 91.4 |
| C-H | [SiH3][CH]N=CC1CCC1 + [H] | 87.5 |
| C-H | [SiH3]CN=C[C]1CCC1 + [H] | 86.3 |
| C-Si | [SiH3] + [CH2]N=CC1CCC1 | 73.1 |
| C-N | [CH2][SiH3] + [N]=CC1CCC1 | 71.1 |

## CS(=O)(=O)COC(=O)OCCO

| bond | radicals formed | bond dissociation enthalpy (kcal/mol) |
| --- | --- | --- |
| O-H | CS(=O)(=O)COC(=O)OCC[O] + [H] | 108.5 |
| C-H | [CH2]S(=O)(=O)COC(=O)OCCO + [H] | 105.2 |
| C-O | CS(=O)(=O)CO[C]=O + [O]CCO | 104.8 |
| C-O | CS(=O)(=O)C[O] + O=[C]OCCO | 103.2 |
| C-H | CS(=O)(=O)COC(=O)O[CH]CO + [H] | 101.5 |
| C-H | CS(=O)(=O)[CH]OC(=O)OCCO + [H] | 101.2 |
| C-O | [CH2]COC(=O)OCS(C)(=O)=O + [OH] | 97.3 |
| C-H | CS(=O)(=O)COC(=O)OC[CH]O + [H] | 94.8 |
| C-O | CS(=O)(=O)COC([O])=O + [CH2]CO | 94.3 |
| C-C | [CH2]OC(=O)OCS(C)(=O)=O + [CH2]O | 89.9 |
| C-O | [CH2]S(C)(=O)=O + [O]C(=O)OCCO | 89.1 |
| C-S | [CH3] + O=C(OCCO)OC[S](=O)=O | 73.9 |
| C-S | C[S](=O)=O + [CH2]OC(=O)OCCO | 68.8 |

## CC12CCCC1CC2

| bond | radicals formed | bond dissociation enthalpy (kcal/mol) |
| --- | --- | --- |
| C-H | CC12CCC[C]1CC2 + [H] | 102.4 |
| C-H | [CH2]C12CCCC1CC2 + [H] | 100.2 |
| C-H | CC12[CH]CC1CCC2 + [H] | 99.5 |
| C-H | CC12C[CH]CC1CC2 + [H] | 99.1 |
| C-H | CC12C[CH]C1CCC2 + [H] | 98.9 |
| C-H | CC12[CH]CCC1CC2 + [H] | 98.2 |
| C-H | CC12CC[CH]C1CC2 + [H] | 97.7 |
| C-C | [CH3] + C1C[C]2CCC2C1 | 93.8 |

## CC(=O)NC=NOC(C)=O

| bond | radicals formed | bond dissociation enthalpy (kcal/mol) |
| --- | --- | --- |
| C-N | CC([NH])=O + [CH]=NOC(C)=O | 106.6 |
| N-H | CC(=O)[N]C=NOC(C)=O + [H] | 99.3 |
| C-H | [CH2]C(=O)ON=CNC(C)=O + [H] | 95.3 |
| C-H | [CH2]C(=O)NC=NOC(C)=O + [H] | 94.7 |
| C-C | CC(=O)NC=NO[C]=O + [CH3] | 90.1 |
| C-C | [CH3] + CC(=O)ON=CN[C]=O | 87.7 |
| C-N | C[C]=O + CC(=O)ON=C[NH] | 84.1 |
| C-O | CC(=O)NC=N[O] + C[C]=O | 75.4 |
| N-O | CC(=O)NC=[N] + CC([O])=O | 52.2 |

## C#CC1C=CCCC1B(O)O

| bond | radicals formed | bond dissociation enthalpy (kcal/mol) |
| --- | --- | --- |
| B-O | C#CC1C=CCCC1[B]O + [OH] | 150.4 |
| C-H | [C]#CC1C=CCCC1B(O)O + [H] | 133.1 |
| O-H | C#CC1C=CCCC1B([O])O + [H] | 115.3 |
| C-H | C#CC1[C]=CCCC1B(O)O + [H] | 110.9 |
| C-H | C#CC1C=[C]CCC1B(O)O + [H] | 109.4 |
| C-C | [C]#C + OB(O)C1[CH]C=CCC1 | 108.3 |
| C-B | C#CC1[CH]CCC=C1 + O[B]O | 103.5 |
| C-H | C#CC1C=CC[CH]C1B(O)O + [H] | 98.9 |
| C-H | C#CC1C=CCC[C]1B(O)O + [H] | 92.1 |
| C-H | C#CC1C=C[CH]CC1B(O)O + [H] | 84.1 |
| C-H | C#C[C]1C=CCCC1B(O)O + [H] | 74.6 |

## CC(=O)c1ccc(C(C)=O)s1

| bond | radicals formed | bond dissociation enthalpy (kcal/mol) |
| --- | --- | --- |
| C-H | CC(=O)c1[c]cc(C(C)=O)s1 + [H] | 115.1 |
| C-C | C[C]=O + CC(=O)c1cc[c]s1 | 102.4 |
| C-H | [CH2]C(=O)c1ccc(C(C)=O)s1 + [H] | 96.6 |
| C-C | [CH3] + CC(=O)c1ccc([C]=O)s1 | 85.5 |